Conformers (calculated, isolated molecules, atoms numbered as in the SMILES, hydrogens last, ±0.4 kJ/mol)

NC(=O)c1nnn(CCC[C@@H]2CNc3ncccc3C2)n1:

| conformer | shape | ΔE (kJ/mol) |
| --- | --- | --- |
| 1 | H22-N1-C2-O3 -179°; N1-C2-C4-N5 -2°; N6-N7-C8-C9 -118°; N7-C8-C9-C10 62°; C8-C9-C10-C11 -171° | 0.00 |
| 2 | H22-N1-C2-O3 -179°; N1-C2-C4-N5 0°; N6-N7-C8-C9 116°; N7-C8-C9-C10 -62°; C8-C9-C10-C11 174° | 1.94 |
| 3 | H22-N1-C2-O3 180°; N1-C2-C4-N5 2°; N6-N7-C8-C9 112°; N7-C8-C9-C10 -55°; C8-C9-C10-C11 -58° | 2.02 |
| 4 | H22-N1-C2-O3 180°; N1-C2-C4-N5 2°; N6-N7-C8-C9 115°; N7-C8-C9-C10 -180°; C8-C9-C10-C11 179° | 4.27 |
| 5 | H22-N1-C2-O3 179°; N1-C2-C4-N5 1°; N6-N7-C8-C9 -101°; N7-C8-C9-C10 -179°; C8-C9-C10-C11 178° | 4.58 |

OCc1ccc2c(OC[C@@H]3CC[C@@H]3Br)nccc2n1:

| conformer | shape | ΔE (kJ/mol) |
| --- | --- | --- |
| 1 | H20-O1-C2-C3 0°; O1-C2-C3-C4 -180°; C6-C7-O8-C9 178°; C7-O8-C9-C10 180°; O8-C9-C10-C11 -73°; hydrogen bond O1-H···N19 1.99 Å | 0.00 |
| 2 | H20-O1-C2-C3 4°; O1-C2-C3-C4 176°; C6-C7-O8-C9 -176°; C7-O8-C9-C10 79°; O8-C9-C10-C11 168°; hydrogen bond O1-H···N19 1.99 Å | 0.59 |
| 3 | H20-O1-C2-C3 0°; O1-C2-C3-C4 180°; C6-C7-O8-C9 176°; C7-O8-C9-C10 -178°; O8-C9-C10-C11 174°; hydrogen bond O1-H···N19 1.99 Å | 1.11 |
| 4 | H20-O1-C2-C3 1°; O1-C2-C3-C4 179°; C6-C7-O8-C9 178°; C7-O8-C9-C10 88°; O8-C9-C10-C11 -87°; hydrogen bond O1-H···N19 1.98 Å | 6.80 |

CSC1(C)CCCCCC1:

| conformer | shape | ΔE (kJ/mol) |
| --- | --- | --- |
| 1 | C1-S2-C3-C4 71° | 0.00 |
| 2 | C1-S2-C3-C4 -72° | 2.28 |
| 3 | C1-S2-C3-C4 -170° | 4.52 |
| 4 | C1-S2-C3-C4 -66° | 4.85 |
| 5 | C1-S2-C3-C4 50° | 5.03 |

NS(=O)(=O)c1ccoc1C=O:

| conformer | shape | ΔE (kJ/mol) |
| --- | --- | --- |
| 1 | H12-N1-S2-O3 -54°; N1-S2-C5-C6 135°; O8-C9-C10-O11 -174°; hydrogen bond N1-H···O11 2.05 Å | 0.00 |
| 2 | H12-N1-S2-O3 -25°; N1-S2-C5-C6 128°; O8-C9-C10-O11 -175°; hydrogen bond N1-H···O11 2.25 Å | 5.59 |
| 3 | H12-N1-S2-O3 -141°; N1-S2-C5-C6 74°; O8-C9-C10-O11 -2° | 11.35 |
| 4 | H12-N1-S2-O3 177°; N1-S2-C5-C6 81°; O8-C9-C10-O11 -2° | 12.14 |
| 5 | H12-N1-S2-O3 131°; N1-S2-C5-C6 1°; O8-C9-C10-O11 0° | 17.51 |

CP(C)CC(=O)N[C@@H]1O[C@@H](C(=O)CF)C[C@@H]1/C=N\O:

| conformer | shape | ΔE (kJ/mol) |
| --- | --- | --- |
| 1 | C1-P2-C4-C5 69°; P2-C4-C5-O6 -135°; C4-C5-N7-C8 168°; C5-N7-C8-O9 -146°; O9-C10-C11-O12 17° | 0.00 |
| 2 | C1-P2-C4-C5 71°; P2-C4-C5-O6 -137°; C4-C5-N7-C8 170°; C5-N7-C8-O9 -145°; O9-C10-C11-O12 177° | 0.77 |
| 3 | C1-P2-C4-C5 -69°; P2-C4-C5-O6 130°; C4-C5-N7-C8 168°; C5-N7-C8-O9 -142°; O9-C10-C11-O12 175° | 1.38 |
| 4 | C1-P2-C4-C5 -169°; P2-C4-C5-O6 130°; C4-C5-N7-C8 168°; C5-N7-C8-O9 -141°; O9-C10-C11-O12 -167° | 4.83 |

Nc1ccc(CC[C@@H](Br)c2cccs2)cc1:

| conformer | shape | ΔE (kJ/mol) |
| --- | --- | --- |
| 1 | H17-N1-C2-C3 156°; C4-C5-C6-C7 112°; C5-C6-C7-C8 -58°; C6-C7-C8-Br9 176°; C7-C8-C10-C11 131° | 0.00 |
| 2 | H17-N1-C2-C3 -27°; C4-C5-C6-C7 -104°; C5-C6-C7-C8 56°; C6-C7-C8-Br9 64°; C7-C8-C10-C11 133° | 0.61 |
| 3 | H17-N1-C2-C3 26°; C4-C5-C6-C7 105°; C5-C6-C7-C8 -59°; C6-C7-C8-Br9 174°; C7-C8-C10-C11 -37° | 2.84 |
| 4 | H17-N1-C2-C3 28°; C4-C5-C6-C7 78°; C5-C6-C7-C8 58°; C6-C7-C8-Br9 63°; C7-C8-C10-C11 -33° | 2.99 |
| 5 | H17-N1-C2-C3 156°; C4-C5-C6-C7 91°; C5-C6-C7-C8 -178°; C6-C7-C8-Br9 174°; C7-C8-C10-C11 129° | 4.89 |